## Heats of reaction, computed (gas phase, 298.15 K, from a machine-learned potential, ±2 kJ/mol)

reaction	type	reaction enthalpy (kJ/mol)
O=CCCF + methane (C) → acetaldehyde (CC=O) + CCF	exchange of groups with methane	4.1
O=CCCF + chlorine (ClCl) → O=CCC(F)Cl + hydrogen chloride (Cl)	chlorination of a saturated carbon	-125.5
O=CCCF + hydrogen ([H][H]) → OCCCF	hydrogenation of the C=O bond	-75.6
O=CCCF + methylamine (CN) → CN=CCCF + water (O)	imine formation with methylamine	-19.6
O=CCCF + water (O) → OC(O)CCF	hydration of the carbonyl group	-37.2
O=CCCF + methanol (CO) → COC(O)CCF	addition of methanol to the carbonyl group	-56.9
O=CCCF + hydrogen peroxide (OO) → O=C(O)CCF + water (O)	oxidation of the C(=O)-H group with hydrogen peroxide	-371.1
O=CCCF + chlorine (ClCl) → O=CC(Cl)CF + hydrogen chloride (Cl)	chlorination of a saturated carbon	-108.7